## Isomers (calculated, isolated molecules, 298.15 K)

### C7H15NO3 (±2 kJ/mol)

isomer: enthalpy above the lowest of these (kJ/mol)
- CO[C@H]1NCO[C@@H](C)[C@@H]1CO: 0
- OCC[C@H]1CCN(CO)CO1: 4
- CO[C@]1(NO)CCC[C@@H](O)C1: 85

### C9H9N (±1.9 kJ/mol)

- C=C(/C=C/C#CC)CC#N: 254
- CCc1ccc(C#N)cc1: 0

### C7H13NO2 (±0.8 kJ/mol)

- CN(C)/C=C\CCC(=O)O: 21
- CN(C)/C=C/CCC(=O)O: 0

### C13H15NO (±1 kJ/mol)

- CC(=O)C/C(=C\c1ccncc1)C1CC1: 0
- CC(=O)C/C(=C/c1ccncc1)C1CC1: 2

### C5H7FO4 (±1.9 kJ/mol)

- CC(=O)O[C@H](CF)C(=O)O: 0
- O=C(CF)OC(=O)CCO: 70
- CC(=O)OCOC(=O)CF: 43

### C17H23ClN4O (±1.4 kJ/mol)

- N#C[C@H]1CC[C@@H]2[C@H](C[C@@H](N)CCC[C@@]2(Cl)/C=N\c2cnoc2)C1: 36
- N#C[C@H]1CC[C@@H]2[C@@H](C[C@H](N)CCC[C@]2(Cl)/C=N/c2cnoc2)C1: 16
- N#C[C@H]1CC[C@H]2[C@H](C[C@@H](N)CCC[C@]2(Cl)/C=N/c2cnoc2)C1: 0
- N#C[C@H]1CC[C@@H]2[C@H](C[C@H](N)CCC[C@@]2(Cl)/C=N/c2cnoc2)C1: 6